Calculated bond dissociation enthalpies (isolated molecules, 298.15 K, from a machine-learned potential, ±0.5 kcal/mol)

COC(=O)c1cc[nH]c(=O)c1:

bond: radicals formed | bond dissociation enthalpy (kcal/mol)
C-O: [CH3] + [O]C(=O)c1cc[nH]c(=O)c1 | 89.1
C-O: C[O] + O=[C]c1cc[nH]c(=O)c1 | 101.2
C-C: CO[C]=O + O=c1c[c]cc[nH]1 | 104.6
C-H: [CH2]OC(=O)c1cc[nH]c(=O)c1 + [H] | 99.5
C-H: COC(=O)c1[c]c[nH]c(=O)c1 + [H] | 118.3
C-H: COC(=O)c1c[c][nH]c(=O)c1 + [H] | 113.7
N-H: COC(=O)C1=CC(=O)[N]C=C1 + [H] | 96.7
C-H: COC(=O)c1[c]c(=O)[nH]cc1 + [H] | 116.9

COc1cc[nH]c(=O)c1:

C-O: [CH3] + [O]c1cc[nH]c(=O)c1 | 69.9
C-O: C[O] + O=c1c[c]cc[nH]1 | 104.0
C-H: [CH2]Oc1cc[nH]c(=O)c1 + [H] | 99.1
C-H: COc1[c]c[nH]c(=O)c1 + [H] | 118.5
C-H: COc1c[c][nH]c(=O)c1 + [H] | 113.6
N-H: COC1=CC(=O)[N]C=C1 + [H] | 98.1
C-H: COc1[c]c(=O)[nH]cc1 + [H] | 116.4

COc1ccc(-c2cc[nH]c(=O)c2)cc1:

C-O: [CH3] + [O]c1ccc(-c2cc[nH]c(=O)c2)cc1 | 64.5
C-O: C[O] + O=c1cc(-c2cc[c]cc2)cc[nH]1 | 102.4
C-C: COc1cc[c]cc1 + O=c1c[c]cc[nH]1 | 118.1
C-H: [CH2]Oc1ccc(-c2cc[nH]c(=O)c2)cc1 + [H] | 97.8
C-H: COc1[c]cc(-c2cc[nH]c(=O)c2)cc1 + [H] | 112.7
C-H: COc1c[c]c(-c2cc[nH]c(=O)c2)cc1 + [H] | 112.6
C-H: COc1ccc(-c2[c]c[nH]c(=O)c2)cc1 + [H] | 116.1
C-H: COc1ccc(-c2c[c][nH]c(=O)c2)cc1 + [H] | 113.1
N-H: COc1ccc(C2=CC(=O)[N]C=C2)cc1 + [H] | 96.2
C-H: COc1ccc(-c2[c]c(=O)[nH]cc2)cc1 + [H] | 115.7

CP(C)c1cc[nH]c(=O)c1:

C-P: [CH3] + C[P]c1cc[nH]c(=O)c1 | 71.5
C-P: C[P]C + O=c1c[c]cc[nH]1 | 84.4
C-H: [CH2]P(C)c1cc[nH]c(=O)c1 + [H] | 98.1
C-H: CP(C)c1[c]c[nH]c(=O)c1 + [H] | 116.0
C-H: CP(C)c1c[c][nH]c(=O)c1 + [H] | 112.7
N-H: CP(C)C1=CC(=O)[N]C=C1 + [H] | 96.7
C-H: CP(C)c1[c]c(=O)[nH]cc1 + [H] | 114.4

CSc1cc[nH]c(=O)c1:

C-S: [CH3] + O=c1cc([S])cc[nH]1 | 68.1
C-S: C[S] + O=c1c[c]cc[nH]1 | 82.9
C-H: [CH2]Sc1cc[nH]c(=O)c1 + [H] | 92.1
C-H: CSc1[c]c[nH]c(=O)c1 + [H] | 117.5
C-H: CSc1c[c][nH]c(=O)c1 + [H] | 113.1
N-H: CSC1=CC(=O)[N]C=C1 + [H] | 93.3
C-H: CSc1[c]c(=O)[nH]cc1 + [H] | 111.1

C[Si](C)(C)c1cc[nH]c(=O)c1:

C-Si: [CH3] + C[Si](C)c1cc[nH]c(=O)c1 | 94.1
C-Si: C[Si](C)C + O=c1c[c]cc[nH]1 | 101.9
C-H: [CH2][Si](C)(C)c1cc[nH]c(=O)c1 + [H] | 101.5
C-H: C[Si](C)(C)c1[c]c[nH]c(=O)c1 + [H] | 115.0
C-H: C[Si](C)(C)c1c[c][nH]c(=O)c1 + [H] | 112.1
N-H: C[Si](C)(C)C1=CC(=O)[N]C=C1 + [H] | 96.0
C-H: C[Si](C)(C)c1[c]c(=O)[nH]cc1 + [H] | 113.6

N#CCc1cc[nH]c(=O)c1:

C-C: [C]#N + [CH2]c1cc[nH]c(=O)c1 | 106.9
C-C: [CH2]C#N + O=c1c[c]cc[nH]1 | 93.5
C-H: N#C[CH]c1cc[nH]c(=O)c1 + [H] | 84.0
C-H: N#CCc1[c]c[nH]c(=O)c1 + [H] | 117.1
C-H: N#CCc1c[c][nH]c(=O)c1 + [H] | 113.5
N-H: N#CCC1=CC(=O)[N]C=C1 + [H] | 97.2
C-H: N#CCc1[c]c(=O)[nH]cc1 + [H] | 116.2

N#Cc1ccc(-c2cc[nH]c(=O)c2)cc1:

C-C: [C]#N + O=c1cc(-c2cc[c]cc2)cc[nH]1 | 133.5
C-C: N#Cc1cc[c]cc1 + O=c1c[c]cc[nH]1 | 116.6
C-H: N#Cc1[c]cc(-c2cc[nH]c(=O)c2)cc1 + [H] | 114.6
C-H: N#Cc1c[c]c(-c2cc[nH]c(=O)c2)cc1 + [H] | 113.1
C-H: N#Cc1ccc(-c2[c]c[nH]c(=O)c2)cc1 + [H] | 116.5
C-H: N#Cc1ccc(-c2c[c][nH]c(=O)c2)cc1 + [H] | 113.4
N-H: N#Cc1ccc(C2=CC(=O)[N]C=C2)cc1 + [H] | 97.0
C-H: N#Cc1ccc(-c2[c]c(=O)[nH]cc2)cc1 + [H] | 115.9